Calculated positions (Å) and forces (eV/Å, ±0.009), distorted molecules. Atoms in the order of the SMILES, hydrogens last

## C[C@@H](CC(F)(F)F)OC(=O)Cc1ccccc1

Energy above the relaxed shape: 0.69 eV

C1: at (-1.00, 0.55, -2.23); force (2.37, -0.36, 3.26)
C2: at (-1.70, -0.43, -1.32); force (0.96, -1.16, 0.47)
C3: at (-1.66, -1.88, -1.90); force (-1.89, 1.95, 0.97)
C4: at (-2.60, -2.80, -1.13); force (0.95, -1.58, -2.02)
F5: at (-3.85, -2.40, -1.06); force (-0.43, 0.63, 0.09)
F6: at (-2.63, -3.99, -1.82); force (-0.11, 0.43, 0.17)
F7: at (-2.18, -3.11, 0.06); force (0.30, 0.13, 1.31)
O8: at (-0.96, -0.54, -0.04); force (0.31, -0.84, -1.15)
C9: at (-1.16, 0.38, 0.86); force (-2.11, 3.36, 0.74)
O10: at (-1.98, 1.31, 0.72); force (1.58, -1.92, 0.15)
C11: at (-0.27, 0.28, 2.09); force (0.91, -1.28, -2.91)
C12: at (1.10, 0.73, 1.71); force (1.17, 2.25, 0.04)
C13: at (2.09, -0.12, 1.23); force (0.50, 0.56, -0.36)
C14: at (3.36, 0.36, 0.81); force (-1.55, -0.74, 0.82)
C15: at (3.65, 1.69, 0.94); force (1.28, 0.42, -0.56)
C16: at (2.70, 2.57, 1.39); force (-1.19, 0.52, 0.86)
C17: at (1.43, 2.13, 1.79); force (0.10, -1.72, -0.48)
H18: at (-0.92, 1.52, -1.72); force (-0.14, -0.07, -0.26)
H19: at (0.03, 0.21, -2.44); force (-0.46, 0.09, 0.18)
H20: at (-1.48, 0.63, -3.11); force (-1.81, 0.42, -2.95)
H21: at (-2.69, -0.10, -1.03); force (-0.25, -0.02, -0.27)
H22: at (-0.67, -2.27, -1.90); force (0.41, -0.23, -0.04)
H23: at (-2.09, -1.79, -2.90); force (0.23, -0.29, -0.16)
H24: at (-0.67, 0.84, 2.84); force (-1.08, 1.37, 1.82)
H25: at (-0.23, -0.76, 2.33); force (0.01, -1.00, 0.58)
H26: at (1.86, -1.15, 1.14); force (-0.03, -0.75, -0.07)
H27: at (4.08, -0.34, 0.48); force (0.49, -0.39, -0.29)
H28: at (4.64, 2.06, 0.68); force (-0.38, -0.15, 0.05)
H29: at (2.93, 3.62, 1.50); force (0.03, 0.06, -0.10)
H30: at (0.68, 2.81, 2.14); force (-0.16, 0.33, 0.14)

## CC#C[C@@H]1NC(=O)[C@H]1CN

Energy above the relaxed shape: 8.99 eV

C1: at (2.80, 2.83, 0.83); force (1.87, 0.33, -1.21)
C2: at (1.61, 1.96, 0.38); force (1.62, 0.20, 0.24)
C3: at (0.78, 1.18, -0.07); force (6.83, 6.02, 3.32)
C4: at (-0.21, 0.40, -0.42); force (-2.97, -2.31, -2.88)
N5: at (-1.50, 0.94, 0.03); force (-4.01, -4.34, 2.76)
C6: at (-1.93, -0.40, 0.59); force (7.11, 2.72, -2.27)
O7: at (-2.87, -0.95, 0.98); force (-3.28, -0.82, 1.01)
C8: at (-0.31, -0.90, 0.42); force (-7.17, 0.68, -9.74)
C9: at (-0.27, -2.20, -0.47); force (-14.44, 0.38, 5.77)
N10: at (-1.33, -2.26, -1.53); force (-9.97, 20.88, 19.94)
H11: at (2.55, 3.71, 1.39); force (-0.95, -0.17, 1.00)
H12: at (3.23, 3.48, -0.05); force (-0.55, -1.98, 0.88)
H13: at (3.75, 2.35, 1.42); force (-2.71, 0.57, -1.66)
H14: at (-0.03, 0.33, -1.58); force (-1.26, -1.02, 1.72)
H15: at (-2.36, 1.50, -0.07); force (1.42, 0.74, -1.39)
H16: at (-0.10, -1.15, 1.30); force (3.42, -0.79, 7.50)
H17: at (-0.76, -3.01, 0.32); force (2.17, 1.62, -1.36)
H18: at (0.64, -2.29, -0.52); force (9.71, -2.19, -2.75)
H19: at (-2.36, -2.39, -1.33); force (2.42, 0.19, 0.56)
H20: at (-1.05, -2.74, -2.01); force (10.74, -20.69, -21.44)

## C#CC(=O)/C(=C/C=C)CC#N

Energy above the relaxed shape: 1.87 eV

C1: at (0.98, -3.33, -1.09); force (0.00, -0.02, 0.00)
C2: at (0.90, -2.15, -1.34); force (0.01, 0.05, 0.00)
C3: at (0.81, -0.74, -1.69); force (-0.02, -0.03, -0.01)
O4: at (1.13, -0.36, -2.80); force (0.01, 0.02, -0.02)
C5: at (0.32, 0.20, -0.65); force (-0.01, -0.04, 0.03)
C6: at (-0.01, -0.25, 0.58); force (0.00, 0.03, -0.01)
C7: at (-0.49, 0.57, 1.67); force (-0.01, -0.01, 0.03)
C8: at (-0.79, 0.05, 2.86); force (0.01, -0.01, -0.01)
C9: at (0.25, 1.65, -1.07); force (-0.01, -0.05, 0.07)
C10: at (-1.12, 2.16, -1.06); force (-11.65, 4.33, 0.27)
N11: at (-2.42, 2.64, -1.03); force (11.64, -4.32, -0.30)
H12: at (1.07, -4.36, -0.89); force (0.00, -0.01, 0.00)
H13: at (0.09, -1.31, 0.78); force (0.00, -0.01, 0.00)
H14: at (-0.62, 1.63, 1.50); force (-0.01, 0.01, -0.01)
H15: at (-1.15, 0.67, 3.67); force (0.00, 0.00, 0.00)
H16: at (-0.67, -1.01, 3.05); force (0.00, 0.00, 0.00)
H17: at (0.85, 2.27, -0.41); force (0.01, 0.04, 0.03)
H18: at (0.65, 1.74, -2.08); force (0.02, 0.01, -0.08)

## C=CO[C@@H](/C=C\Br)C(F)(F)F

Energy above the relaxed shape: 4.03 eV

C1: at (0.52, 0.92, -1.95); force (-6.31, 2.27, -8.62)
C2: at (1.47, 0.56, -1.23); force (6.57, -1.80, 4.97)
O3: at (1.48, 0.17, 0.14); force (-3.55, 0.96, -1.30)
C4: at (0.04, 0.25, 0.65); force (3.50, -6.76, -1.10)
C5: at (-0.70, -1.12, 0.20); force (18.63, 2.47, 4.98)
C6: at (-1.76, -1.31, -0.19); force (-17.45, -2.29, -5.63)
Br7: at (-3.08, 0.21, -0.42); force (0.72, -1.05, 0.22)
C8: at (0.28, 0.15, 2.11); force (-2.57, 2.70, -0.69)
F9: at (-0.96, 0.27, 2.65); force (-0.50, -1.24, 0.79)
F10: at (0.85, 1.25, 2.46); force (1.94, 2.00, 1.07)
F11: at (0.94, -0.83, 2.57); force (0.57, -2.02, 0.60)
H12: at (-0.64, 0.86, -1.89); force (2.56, 0.23, 0.54)
H13: at (0.84, 1.23, -3.22); force (-0.84, -0.95, 4.22)
H14: at (2.54, 0.58, -1.52); force (-1.03, 0.00, -0.04)
H15: at (-0.47, 1.10, 0.40); force (-1.18, 2.38, -0.77)
H16: at (0.05, -2.05, 0.08); force (-1.50, 2.24, 0.90)
H17: at (-2.26, -2.26, -0.41); force (0.44, 0.85, -0.15)

## C=C[C@@H](O)CC(=O)Cc1ccncc1

Energy above the relaxed shape: 1.24 eV

C1: at (-2.84, 2.47, 1.30); force (-0.02, 0.01, 0.00)
C2: at (-2.94, 1.15, 1.31); force (0.00, 0.04, 0.10)
C3: at (-1.81, 0.23, 1.61); force (-0.20, 0.22, -0.25)
O4: at (-2.27, -0.73, 2.55); force (0.07, -0.11, 0.04)
C5: at (-1.32, -0.46, 0.34); force (0.39, -0.44, 1.04)
C6: at (-0.12, -1.45, 0.71); force (-5.78, 5.44, -17.81)
O7: at (0.19, -1.74, 1.69); force (5.02, -4.66, 15.49)
C8: at (0.58, -1.90, -0.66); force (0.38, -0.12, 0.90)
C9: at (1.55, -0.84, -1.10); force (-0.22, -0.22, 0.18)
C10: at (2.66, -0.53, -0.31); force (0.03, 0.08, -0.06)
C11: at (3.53, 0.47, -0.73); force (0.03, 0.01, 0.05)
N12: at (3.37, 1.17, -1.86); force (0.03, 0.02, 0.00)
C13: at (2.30, 0.87, -2.61); force (-0.04, -0.05, 0.00)
C14: at (1.38, -0.11, -2.27); force (0.02, 0.04, -0.01)
H15: at (-3.68, 3.10, 1.05); force (0.00, 0.00, -0.02)
H16: at (-1.91, 2.96, 1.56); force (0.00, 0.00, 0.00)
H17: at (-3.88, 0.66, 1.07); force (0.01, 0.00, -0.01)
H18: at (-0.98, 0.80, 2.04); force (0.00, 0.02, 0.03)
H19: at (-1.52, -1.29, 2.76); force (-0.13, 0.02, 0.10)
H20: at (-2.14, -1.05, -0.10); force (0.13, -0.12, 0.07)
H21: at (-1.02, 0.27, -0.41); force (0.26, -0.16, 0.09)
H22: at (-0.13, -2.10, -1.46); force (-0.17, 0.08, 0.28)
H23: at (1.10, -2.81, -0.39); force (0.15, -0.11, -0.22)
H24: at (2.84, -1.05, 0.62); force (0.03, -0.02, 0.01)
H25: at (4.39, 0.73, -0.14); force (-0.02, -0.01, -0.02)
H26: at (2.18, 1.44, -3.52); force (0.00, 0.01, -0.01)
H27: at (0.54, -0.31, -2.92); force (0.00, 0.00, 0.01)

## CC(=O)Nc1ccc(S)s1

Energy above the relaxed shape: 0.87 eV

C1: at (-2.38, -1.48, 1.82); force (-0.26, -2.39, 2.81)
C2: at (-1.69, -0.52, 0.99); force (-0.03, 2.60, -0.95)
O3: at (-2.20, 0.60, 0.75); force (1.33, -1.98, 0.21)
N4: at (-0.45, -0.89, 0.54); force (0.27, -1.53, 0.62)
C5: at (0.41, -0.05, -0.17); force (0.19, -2.39, -1.03)
C6: at (1.57, -0.51, -0.79); force (-1.14, 4.16, 0.20)
C7: at (2.22, 0.54, -1.50); force (-2.39, 1.68, 0.40)
C8: at (1.44, 1.74, -1.55); force (-0.10, -3.41, 0.94)
S9: at (1.78, 3.17, -2.41); force (0.08, 0.66, -0.51)
S10: at (-0.10, 1.42, -0.71); force (0.53, 2.55, -0.65)
H11: at (-1.86, -2.46, 1.98); force (0.08, 0.84, -0.34)
H12: at (-2.49, -1.09, 2.90); force (-0.26, -0.26, -1.76)
H13: at (-3.31, -1.80, 1.38); force (-0.45, 0.54, 0.16)
H14: at (-0.14, -1.90, 0.71); force (-0.58, 2.22, -0.32)
H15: at (1.99, -1.39, -0.57); force (1.51, -3.31, 0.63)
H16: at (3.16, 0.50, -1.96); force (1.15, -0.23, -0.54)
H17: at (2.15, 3.91, -1.36); force (0.07, 0.23, 0.12)

## CN(C)[C@H]1C=C[C@H](c2ccncc2)C=C1

Energy above the relaxed shape: 5.38 eV

C1: at (0.13, -0.91, 3.26); force (-1.84, 1.20, -7.79)
N2: at (1.30, -1.35, 2.46); force (-0.84, -2.80, 0.69)
C3: at (1.42, -2.90, 2.62); force (1.24, 2.88, -3.29)
C4: at (1.25, -0.99, 1.06); force (-7.11, 3.29, 1.12)
C5: at (-0.14, -1.47, 0.24); force (6.32, 10.03, 2.49)
C6: at (-1.03, -0.63, -0.11); force (0.45, 3.03, -1.46)
C7: at (-0.80, 0.89, -0.31); force (-2.87, -2.28, -1.99)
C8: at (-0.94, 1.35, -1.76); force (4.21, -2.87, 0.95)
C9: at (-1.82, 2.23, -2.16); force (1.02, 0.61, -4.40)
C10: at (-1.76, 2.61, -3.51); force (-0.80, -0.58, 0.05)
N11: at (-0.88, 2.13, -4.39); force (-2.26, 2.50, -1.32)
C12: at (0.11, 1.38, -4.02); force (-3.74, 0.52, 6.58)
C13: at (0.10, 0.97, -2.66); force (-0.35, 0.17, -1.36)
C14: at (0.40, 1.33, 0.23); force (5.75, 1.52, 4.80)
C15: at (1.20, 0.55, 1.04); force (3.44, 0.42, -1.63)
H16: at (-0.82, -1.55, 2.97); force (1.21, 1.46, -0.05)
H17: at (0.00, 0.20, 2.99); force (-0.17, -1.72, 1.33)
H18: at (0.30, -1.26, 4.14); force (1.24, -0.93, 6.30)
H19: at (0.48, -3.43, 2.22); force (1.62, 0.38, 0.62)
H20: at (1.71, -3.05, 3.59); force (-0.36, -0.70, 2.49)
H21: at (2.45, -3.05, 2.12); force (-2.03, -0.62, -0.09)
H22: at (1.98, -1.42, 0.57); force (4.11, -1.63, -2.27)
H23: at (-0.26, -2.35, 0.37); force (-2.05, -11.56, 0.95)
H24: at (-1.85, -1.08, -0.53); force (-2.62, -0.39, -1.02)
H25: at (-1.56, 1.37, 0.23); force (-1.47, 0.82, 0.66)
H26: at (-2.50, 2.64, -1.57); force (-3.15, 1.67, 2.66)
H27: at (-2.62, 3.19, -3.83); force (0.62, 0.15, -0.59)
H28: at (0.74, 1.14, -4.72); force (3.80, -1.66, -3.42)
H29: at (0.88, 0.32, -2.38); force (0.68, -0.74, 0.81)
H30: at (0.71, 2.43, 0.38); force (-1.11, -1.61, -0.97)
H31: at (2.25, 0.97, 1.47); force (-2.96, -0.56, -0.82)

## C[C@@H]1O[C@H]1c1ccc(N)cc1

Energy above the relaxed shape: 1.92 eV

C1: at (-1.20, -3.34, -1.68); force (5.79, 1.43, 3.01)
C2: at (-0.67, -1.93, -1.50); force (0.91, -0.03, 0.58)
O3: at (0.64, -1.58, -1.93); force (0.61, -1.21, 0.60)
C4: at (0.43, -1.55, -0.49); force (-5.12, 6.92, -7.05)
C5: at (0.40, -0.16, 0.02); force (0.68, 0.56, 2.39)
C6: at (0.57, 0.04, 1.43); force (-0.63, -0.69, -0.50)
C7: at (0.54, 1.27, 2.05); force (1.03, 0.01, -0.65)
C8: at (0.49, 2.39, 1.22); force (-1.06, 1.49, 0.55)
N9: at (0.55, 3.69, 1.78); force (-0.53, 0.62, 0.16)
C10: at (0.27, 2.26, -0.11); force (0.05, -1.15, -3.28)
C11: at (0.28, 0.98, -0.75); force (0.37, 0.99, 6.13)
H12: at (-1.33, -3.61, -2.62); force (-1.01, -0.92, -4.36)
H13: at (-0.36, -3.99, -1.30); force (-1.04, 0.25, -0.16)
H14: at (-2.00, -3.43, -1.08); force (-3.00, -0.65, 1.90)
H15: at (-1.35, -1.17, -1.78); force (-0.68, 0.75, 0.10)
H16: at (0.71, -2.21, 0.09); force (3.29, -6.38, 4.80)
H17: at (0.63, -0.83, 2.06); force (0.16, -0.38, 0.17)
H18: at (0.75, 1.43, 3.11); force (-0.25, -0.35, -0.14)
H19: at (0.01, 4.39, 1.26); force (0.57, -0.68, 0.04)
H20: at (0.14, 3.68, 2.70); force (0.20, 0.04, 0.31)
H21: at (0.12, 3.10, -0.84); force (0.27, -0.37, 1.17)
H22: at (0.18, 0.85, -1.70); force (-0.61, -0.24, -5.78)